**Computed geometry and vibrations of CO[C@]12NCCC[C@H]1CSCS2, C8H15NOS2 (isolated molecules, Å, at the energy minimum)**

Frequencies (harmonic, cm-1): 96, 141, 152, 174, 196, 202, 266, 274, 287, 300, 354, 370, 380, 396, 476, 522, 553, 567, 694, 701, 762, 789, 796, 810, 858, 882, 885, 939, 952, 988, 1022, 1062, 1084, 1104, 1113, 1145, 1161, 1173, 1184, 1206, 1221, 1225, 1241, 1279, 1288, 1310, 1343, 1371, 1383, 1394, 1402, 1432, 1461, 1474, 1488, 1492, 1499, 1508, 1517, 1520, 3015, 3021, 3037, 3048, 3057, 3064, 3075, 3081, 3090, 3092, 3099, 3119, 3134, 3141, 3528
Zero-point energy: 145.1 kcal/mol
Entropy at 298.15 K (vibrations below 60 cm^-1 counted as 60): 437.7 J/(mol K)
Rotational constants (GHz): 1.004, 0.686, 0.556

27
C8H15NOS2
C 0.272 -1.602 -0.673
H 0.209 2.429 3.249
C 1.348 -0.956 -1.541
H 0.602 -2.579 -0.315
C -0.500 0.662 0.006
H 1.517 -1.556 -2.436
C -2.777 -0.115 -0.337
H 1.384 -1.691 1.760
H 1.746 0.962 -2.445
H 0.085 0.387 -2.642
H 1.320 2.125 1.897
O -1.643 0.578 -0.837
H 0.322 2.172 -1.007
N 0.579 1.228 -0.751
H -0.935 -1.149 1.065
H -3.599 0.141 -0.999
H -3.020 0.196 0.679
H -2.628 -1.196 -0.358
C 0.431 1.767 2.414
S 0.733 0.130 3.083
H -0.623 -1.764 -1.276
C 0.927 0.446 -1.946
H 1.946 -0.172 1.059
C -0.086 -0.720 0.533
C 1.090 -0.671 1.509
S -0.992 1.858 1.311
H 2.293 -0.910 -1.000